## Reaction energies (computed, isolated molecules, 298.15 K, ±0.7 kcal/mol)

reaction: type; reaction enthalpy (kcal/mol); ΔG (kcal/mol)
- CCCC=CC(=O)CC(F)(F)F + CO → CCCC=CC(O)(CC(F)(F)F)OC: addition of methanol to the carbonyl group; -7.4; 5.7
- CCCC=CC(=O)CC(F)(F)F + CN → CCCC=CC(CC(F)(F)F)=NC + O: imine formation with methylamine; -2.1; -0.8
- CCCC=CC(=O)CC(F)(F)F + Cl → CCCCC(Cl)C(=O)CC(F)(F)F: addition of hydrogen chloride to the C=C bond; -10.6; -0.2
- CCCC=CC(=O)CC(F)(F)F + ClCl → CC(Cl)CC=CC(=O)CC(F)(F)F + Cl: chlorination of a saturated carbon; -30.8; -30.0
- CCCC=CC(=O)CC(F)(F)F + [H][H] → CCCCCC(=O)CC(F)(F)F: hydrogenation of the C=C bond; -27.0; -18.5
- CCCC=CC(=O)CC(F)(F)F + C → CC=CCCC + O=CCC(F)(F)F: exchange of groups with methane; 11.1; 7.5
- CCCC=CC(=O)CC(F)(F)F + Br → CCCC(Br)CC(=O)CC(F)(F)F: addition of hydrogen bromide to the C=C bond; -15.3; -4.1
- CCCC=CC(=O)CC(F)(F)F + O → CCCC=CC(O)(O)CC(F)(F)F: hydration of the carbonyl group; -3.5; 8.1
- CCCC=CC(=O)CC1CC1 + O → CCCC=CC(O)(O)CC1CC1: hydration of the carbonyl group; -3.5; 8.7
- CCCC=CC(=O)CC1CC1 + [H][H] → CCCCCC(=O)CC1CC1: hydrogenation of the C=C bond; -27.1; -18.5
- CCCC=CC(=O)CC1CC1 + [H][H] → CCCC=CC(=O)CC(C)C: opening of the three-membered ring with hydrogen; -38.6; -30.5
- CCCC=CC(=O)CC1CC1 + Br → CCCCC(Br)C(=O)CC1CC1: addition of hydrogen bromide to the C=C bond; -14.0; -2.6
- CCCC=CC(=O)CC1CC1 + Br → CCCC(Br)CC(=O)CC1CC1: addition of hydrogen bromide to the C=C bond; -16.6; -5.6
- CCCC=CC(=O)CC1CC1 + BrBr → CCCC(Br)C(Br)C(=O)CC1CC1: addition of bromine to the C=C bond; -26.6; -14.4
- CCCC=CC(=O)CC1CC1 + ClCl → CCCC=CC(=O)CC1(Cl)CC1 + Cl: chlorination of a saturated carbon; -29.2; -28.2
- CCCC=CC(=O)CC1CC1 + C=CC=C → CCCC1CC=CCC1C(=O)CC1CC1: Diels-Alder reaction with 1,3-butadiene; -37.4; -22.3
- CCCC=CC(=O)CCC + Cl → CCCC(=O)CC(Cl)CCC: addition of hydrogen chloride to the C=C bond; -14.3; -2.8
- CCCC=CC(=O)CCC + O → CCCC(=O)CC(O)CCC: addition of water to the C=C bond; -10.6; 1.2
- CCCC=CC(=O)CCC + C → CC=CC(=O)CCC + CCC: exchange of groups with methane; 2.5; 1.0
- CCCC=CC(=O)CCC + [H][H] → CCCCCC(=O)CCC: hydrogenation of the C=C bond; -26.3; -17.2
- CCCC=CC(=O)CCC + CN → CCCC=CC(CCC)=NC + O: imine formation with methylamine; 0.3; 2.0
- CCCC=CC(=O)CCC + C → CC + CCCC=CC(=O)CC: exchange of groups with methane; 2.6; 2.0
- CCCC=CC(=O)CCC + Br → CCCCC(Br)C(=O)CCC: addition of hydrogen bromide to the C=C bond; -13.6; -2.2
- CCCC=CC(=O)CCC + BrBr → CCCC(=O)C(Br)C(Br)CCC: addition of bromine to the C=C bond; -26.4; -13.7
- CCCC=CC(=O)CCc1ccccc1 + ClCl → CC(Cl)CC=CC(=O)CCc1ccccc1 + Cl: chlorination of a saturated carbon; -31.6; -29.7
- CCCC=CC(=O)CCc1ccccc1 + ClCl → CCCC=CC(=O)CC(Cl)c1ccccc1 + Cl: chlorination of a saturated carbon; -29.2; -28.1
- CCCC=CC(=O)CCc1ccccc1 + [H][H] → CCCCCC(=O)CCc1ccccc1: hydrogenation of the C=C bond; -26.9; -18.0
- CCCC=CC(=O)CCc1ccccc1 + ClCl → CCCC=CC(=O)CCc1ccccc1Cl + Cl: chlorination of the aromatic ring; -30.7; -29.1
- CCCC=CC(=O)CCc1ccccc1 + CN → CCCC=CC(CCc1ccccc1)=NC + O: imine formation with methylamine; -0.7; 1.5
- CCCC=CC(=O)CCc1ccccc1 + ClCl → CCCC=CC(=O)CCc1cccc(Cl)c1 + Cl: chlorination of the aromatic ring; -31.0; -29.1
- CCCC=CC(=O)CCc1ccccc1 + C → CC + CCC=CC(=O)CCc1ccccc1: exchange of groups with methane; 2.3; 2.0
- CCCC=CC(=O)CCc1ccccc1 + Cl → CCCC(Cl)CC(=O)CCc1ccccc1: addition of hydrogen chloride to the C=C bond; -15.5; -2.9
- CCCC=CC(=O)CN + O → CCCC(O)CC(=O)CN: addition of water to the C=C bond; -11.0; 1.0
- CCCC=CC(=O)CN + ClCl → CCCC=CC(=O)C(N)Cl + Cl: chlorination of a saturated carbon; -33.2; -32.0
- CCCC=CC(=O)CN + [H][H] → CCCC=CC(O)CN: hydrogenation of the C=O bond; -13.2; -3.2
- CCCC=CC(=O)CN + BrBr → CCCC(Br)C(Br)C(=O)CN: addition of bromine to the C=C bond; -24.2; -11.8
- CCCC=CC(=O)CN + O → CCCC=CC(O)(O)CN: hydration of the carbonyl group; -6.1; 6.7
- CCCC=CC(=O)CN + NO → CCCC=CC(CN)=NO + O: oxime formation; -10.3; -8.1
- CCCC=CC(=O)CN + CO → CCCC=CC(O)(CN)OC: addition of methanol to the carbonyl group; -10.3; 3.9
- CCCC=CC(=O)CN + Br → CCCCC(Br)C(=O)CN: addition of hydrogen bromide to the C=C bond; -13.4; -2.0
- CCCC=CC(=O)CN(C)C + [H][H] → CCCCCC(=O)CN(C)C: hydrogenation of the C=C bond; -26.1; -17.6
- CCCC=CC(=O)CN(C)C + ClCl → CCCC=CC(=O)C(Cl)N(C)C + Cl: chlorination of a saturated carbon; -32.4; -31.9
- CCCC=CC(=O)CN(C)C + C → CC + CCC=CC(=O)CN(C)C: exchange of groups with methane; 2.7; 1.9
- CCCC=CC(=O)CN(C)C + O → CCCCC(O)C(=O)CN(C)C: addition of water to the C=C bond; -10.0; 2.4
- CCCC=CC(=O)CN(C)C + Br → CCCC(Br)CC(=O)CN(C)C: addition of hydrogen bromide to the C=C bond; -16.2; -5.0
- CCCC=CC(=O)CN(C)C + BrBr → CCCC(Br)C(Br)C(=O)CN(C)C: addition of bromine to the C=C bond; -24.4; -12.1
- CCCC=CC(=O)CN(C)C + C=CC=C → CCCC1CC=CCC1C(=O)CN(C)C: Diels-Alder reaction with 1,3-butadiene; -36.8; -21.1
- CCCC=CC(=O)CN(C)C + O → CCCC=CC(O)(O)CN(C)C: hydration of the carbonyl group; -5.6; 6.2